# Calculated bonds broken and formed (isolated molecules, 298.15 K, bond dissociation enthalpies in kcal/mol, machine-learned potential, ±0.5 kcal/mol)

C=CC(=O)CC(=O)OC + ammonia (N) -> COC(=O)CC(=O)C=CN + hydrogen ([H][H])
Broken: C-H in C=CC(=O)CC(=O)OC 110.8, N-H in ammonia (N) 107.2
Formed: C-N in COC(=O)CC(=O)C=CN 107.2, H-H in hydrogen ([H][H]) 104.1
ΔH = 218.0 - 211.3 = 6.7 kcal/mol

NCC=CC(=O)CC=O + hydrogen peroxide (OO) -> O=CCO + NCC=CC(=O)O
Broken: C-C in NCC=CC(=O)CC=O 75.2, O-O in hydrogen peroxide (OO) 50.1
Formed: C-O in O=CCO 88.3, C-O in NCC=CC(=O)O 108.6
ΔH = 125.3 - 196.9 = -71.6 kcal/mol

CN(C)N1CCN(N)CC1 + bromine (BrBr) -> CN(C)N1CCN(Br)CC1 + NBr
Broken: N-N in CN(C)N1CCN(N)CC1 64.6, Br-Br in bromine (BrBr) 46.0
Formed: N-Br in CN(C)N1CCN(Br)CC1 49.1, N-Br in NBr 52.1
ΔH = 110.6 - 101.2 = 9.4 kcal/mol